**Calculated enthalpies of isomers (isolated molecules, 298.15 K, ±1.1 kJ/mol)**

**C17H18O**

{"isomer": "c1ccc(C[C@H]2CC[C@H]2Oc2ccccc2)cc1", "delta_h_relative_to_the_lowest_isomer_listed_kj_per_mol": 0}
{"isomer": "c1ccc(C[C@H]2CC[C@@H]2Oc2ccccc2)cc1", "delta_h_relative_to_the_lowest_isomer_listed_kj_per_mol": 0}

**C13H21NO2**

{"isomer": "NC(=O)[C@H](O[C@H]1C[C@H]2CCC[C@H]21)C1CCC1", "delta_h_relative_to_the_lowest_isomer_listed_kj_per_mol": 0}
{"isomer": "NC(=O)[C@H](O[C@H]1C[C@@H]2CCC[C@@H]21)C1CCC1", "delta_h_relative_to_the_lowest_isomer_listed_kj_per_mol": 2}
{"isomer": "NC(=O)[C@H](O[C@H]1C[C@H]2CCC[C@@H]21)C1CCC1", "delta_h_relative_to_the_lowest_isomer_listed_kj_per_mol": 86}
{"isomer": "NC(=O)[C@H](O[C@@H]1C[C@H]2CCC[C@@H]21)C1CCC1", "delta_h_relative_to_the_lowest_isomer_listed_kj_per_mol": 91}